# Computed geometry (isolated molecules, Å, at the energy minimum)

## CC[C@H]1CCC[C@]1(O)C(C)(C)C, C11H22O

34
C11H22O
C 1.64 -2.00 -2.26
C 1.52 -0.71 -1.46
C 0.56 -0.84 -0.28
C 1.05 -1.83 0.78
C 0.25 -1.44 2.02
C 0.30 0.08 1.99
C 0.28 0.49 0.50
O 1.37 1.41 0.35
C -1.05 1.18 0.08
C -2.27 0.32 0.45
C -1.19 2.53 0.79
C -1.09 1.43 -1.43
H 2.30 -1.87 -3.12
H 0.66 -2.32 -2.63
H 2.04 -2.81 -1.65
H 2.51 -0.42 -1.08
H 1.20 0.09 -2.13
H -0.39 -1.21 -0.67
H 0.91 -2.87 0.49
H 2.11 -1.66 0.97
H 0.64 -1.86 2.94
H -0.78 -1.79 1.91
H -0.48 0.56 2.57
H 1.26 0.42 2.39
H 1.45 1.63 -0.59
H -2.32 0.14 1.52
H -3.18 0.84 0.15
H -2.26 -0.64 -0.06
H -1.20 2.42 1.87
H -2.13 3.00 0.49
H -0.37 3.19 0.53
H -2.02 1.95 -1.69
H -1.06 0.50 -2.00
H -0.27 2.07 -1.76

Rotational constants (GHz): 1.207, 0.781, 0.643

## CC[C@H]1CCC[C@@]1(O)C(C)(C)C, C11H22O

34
C11H22O
C 2.75 1.44 -1.22
C 1.32 0.96 -1.05
C 1.03 0.47 0.37
C 1.02 1.64 1.37
C -0.46 2.01 1.61
C -1.27 1.02 0.77
C -0.34 -0.19 0.63
O -0.15 -0.76 1.93
C -0.84 -1.31 -0.33
C -1.97 -2.09 0.35
C -1.43 -0.76 -1.64
C 0.29 -2.29 -0.63
H 2.98 2.29 -0.56
H 3.45 0.65 -0.98
H 2.94 1.76 -2.24
H 0.62 1.76 -1.31
H 1.15 0.16 -1.77
H 1.80 -0.26 0.64
H 1.58 2.49 0.99
H 1.49 1.34 2.31
H -0.71 1.89 2.67
H -0.68 3.04 1.34
H -1.47 1.44 -0.22
H -2.23 0.76 1.21
H -1.01 -0.98 2.29
H -1.61 -2.69 1.18
H -2.42 -2.78 -0.37
H -2.77 -1.44 0.70
H -0.76 -0.09 -2.17
H -1.66 -1.59 -2.30
H -2.36 -0.22 -1.45
H -0.10 -3.16 -1.16
H 0.74 -2.64 0.30
H 1.07 -1.85 -1.24

Rotational constants (GHz): 1.209, 0.806, 0.634

## CC[C@H]1CCC[C@H]1C(=O)N(CO)c1cncnc1[Si](C)(C)C, C16H27N3O2Si

49
C16H27N3O2Si
C 3.65 -0.42 -2.30
C 2.75 0.37 -1.36
C 1.98 -0.52 -0.39
C 2.87 -1.27 0.61
C 3.23 -0.22 1.66
C 1.96 0.66 1.78
C 1.07 0.28 0.58
C 0.42 1.48 -0.07
O 0.88 2.61 0.02
N -0.69 1.26 -0.85
C -1.18 2.43 -1.57
O -0.29 2.87 -2.56
C -1.16 -0.02 -1.21
C -0.87 -0.53 -2.48
N -1.28 -1.72 -2.88
C -1.99 -2.42 -1.99
N -2.34 -2.03 -0.77
C -1.95 -0.80 -0.36
Si -2.61 -0.39 1.38
C -4.46 -0.60 1.26
C -1.89 -1.66 2.54
C -2.21 1.33 1.96
H 3.07 -1.17 -2.84
H 4.11 0.24 -3.03
H 4.45 -0.93 -1.77
H 3.34 1.10 -0.80
H 2.04 0.94 -1.95
H 1.38 -1.23 -0.97
H 3.74 -1.73 0.14
H 2.29 -2.07 1.07
H 3.52 -0.66 2.61
H 4.07 0.39 1.31
H 2.20 1.72 1.75
H 1.44 0.47 2.71
H 0.28 -0.40 0.92
H -2.11 2.14 -2.07
H -1.38 3.21 -0.84
H 0.45 3.25 -2.08
H -0.29 0.07 -3.17
H -2.32 -3.40 -2.29
H -4.93 -0.48 2.24
H -4.90 0.14 0.58
H -4.71 -1.59 0.88
H -0.81 -1.54 2.66
H -2.34 -1.57 3.53
H -2.07 -2.67 2.16
H -1.14 1.49 2.13
H -2.73 1.51 2.90
H -2.55 2.09 1.25

Rotational constants (GHz): 0.333, 0.218, 0.204

## CC[C@H]1CCC[C@@H]1C(=O)N(CO)c1cncnc1[Si](C)(C)C, C16H27N3O2Si

49
C16H27N3O2Si
C 2.73 1.03 -2.57
C 1.80 1.14 -1.38
C 2.13 0.12 -0.29
C 3.51 0.38 0.36
C 3.31 0.18 1.86
C 1.90 0.71 2.09
C 1.11 0.18 0.90
C 0.56 -1.20 1.20
O 0.98 -1.90 2.12
N -0.43 -1.70 0.38
C -0.83 -3.08 0.64
O 0.18 -4.00 0.34
C -0.81 -1.10 -0.85
C -0.29 -1.60 -2.04
N -0.60 -1.08 -3.23
C -1.44 -0.04 -3.20
N -2.02 0.49 -2.12
C -1.72 -0.04 -0.92
Si -2.69 0.81 0.48
C -4.48 0.68 -0.02
C -2.44 0.03 2.16
C -2.14 2.59 0.49
H 2.64 0.05 -3.05
H 2.50 1.78 -3.32
H 3.77 1.16 -2.28
H 0.77 1.00 -1.71
H 1.86 2.14 -0.94
H 2.12 -0.88 -0.73
H 3.80 1.42 0.16
H 4.28 -0.26 -0.06
H 4.07 0.70 2.45
H 3.34 -0.88 2.12
H 1.48 0.41 3.05
H 1.90 1.81 2.05
H 0.28 0.83 0.64
H -1.67 -3.30 -0.00
H -1.12 -3.14 1.69
H 0.86 -3.87 1.02
H 0.39 -2.44 -2.02
H -1.69 0.41 -4.15
H -5.12 1.21 0.69
H -4.63 1.12 -1.00
H -4.81 -0.36 -0.05
H -2.69 -1.03 2.15
H -1.42 0.13 2.52
H -3.10 0.52 2.88
H -1.11 2.70 0.84
H -2.77 3.18 1.16
H -2.21 3.01 -0.51

Rotational constants (GHz): 0.316, 0.229, 0.214

## CC[C@H]1CCC[C@]2(C(C)(C)C)NCNC[C@@H](OC(F)(F)F)[C@@H]2CC1, C18H33F3N2O

57
C18H33F3N2O
C 1.40 5.35 0.34
C 1.32 4.04 1.10
C 0.41 2.99 0.47
C 0.84 2.70 -0.97
C 0.28 1.43 -1.61
C 1.02 0.15 -1.17
C 0.30 -1.03 -0.47
C 1.42 -1.94 0.21
C 2.09 -1.26 1.41
C 2.53 -2.29 -0.79
C 0.84 -3.26 0.72
N -0.26 -1.88 -1.53
C -1.19 -1.36 -2.51
N -2.60 -1.31 -2.15
C -2.90 -0.58 -0.93
C -2.21 -1.05 0.35
O -2.32 -2.51 0.39
C -2.95 -3.01 1.45
F -2.94 -4.33 1.37
F -2.36 -2.66 2.61
F -4.22 -2.60 1.55
C -0.76 -0.61 0.63
C -0.90 0.86 1.09
C 0.34 1.74 1.36
H 1.87 5.22 -0.64
H 1.98 6.09 0.89
H 0.40 5.76 0.17
H 0.97 4.24 2.12
H 2.32 3.61 1.21
H -0.60 3.41 0.43
H 1.94 2.63 -1.00
H 0.57 3.56 -1.59
H 0.38 1.52 -2.69
H -0.79 1.37 -1.43
H 1.49 -0.29 -2.05
H 1.85 0.46 -0.53
H 1.40 -0.99 2.20
H 2.65 -0.36 1.13
H 2.82 -1.95 1.84
H 2.11 -2.71 -1.70
H 3.19 -3.02 -0.34
H 3.13 -1.42 -1.05
H 1.63 -3.82 1.23
H 0.48 -3.90 -0.09
H 0.03 -3.13 1.43
H -0.64 -2.73 -1.14
H -1.13 -1.98 -3.40
H -0.87 -0.36 -2.80
H -2.95 -2.25 -2.06
H -2.67 0.47 -1.09
H -3.97 -0.65 -0.77
H -2.80 -0.66 1.18
H -0.49 -1.16 1.53
H -1.47 0.80 2.02
H -1.55 1.40 0.41
H 1.26 1.18 1.29
H 0.28 2.09 2.39

Rotational constants (GHz): 0.352, 0.155, 0.145

## CC[C@H]1CCC[C@@]2(F)CCC[C@]12C(C)(C)C, C15H27F

43
C15H27F
C -3.68 0.54 0.69
C -2.33 0.78 0.03
C -1.22 -0.10 0.62
C -1.50 -1.60 0.42
C -0.41 -2.55 0.96
C 1.03 -2.09 0.71
C 1.14 -0.64 1.10
F 0.63 -0.59 2.43
C 2.49 0.04 1.27
C 2.15 1.54 1.28
C 0.64 1.65 0.96
C 0.24 0.32 0.27
C 0.57 0.38 -1.30
C -0.14 -0.69 -2.15
C 0.16 1.74 -1.89
C 2.06 0.23 -1.66
H -4.42 1.27 0.34
H -4.07 -0.45 0.47
H -3.60 0.64 1.77
H -2.43 0.62 -1.05
H -2.06 1.83 0.16
H -1.28 0.07 1.69
H -1.69 -1.81 -0.63
H -2.42 -1.84 0.94
H -0.56 -3.54 0.53
H -0.54 -2.65 2.03
H 1.72 -2.69 1.31
H 1.32 -2.21 -0.33
H 3.18 -0.22 0.47
H 2.93 -0.30 2.20
H 2.74 2.09 0.55
H 2.36 1.99 2.25
H 0.08 1.71 1.90
H 0.39 2.54 0.39
H 0.08 -1.70 -1.84
H 0.20 -0.57 -3.18
H -1.22 -0.56 -2.16
H 0.22 1.68 -2.98
H -0.86 2.02 -1.63
H 0.83 2.54 -1.57
H 2.69 0.99 -1.19
H 2.15 0.37 -2.74
H 2.46 -0.75 -1.43

Rotational constants (GHz): 0.644, 0.538, 0.457